Calculated geometry of COC[C@@H](Br)c1cnn[nH]1, C5H8BrN3O (gas phase, Å, at the energy minimum):

18
COC[C@@H](Br)c1cnn[nH]1
C 2.1867 1.4483 -0.9134
O 1.2909 0.6591 -0.1559
C 0.7615 -0.4003 -0.9148
C -0.1080 -1.2730 -0.0347
Br 1.0198 -2.1721 1.3021
C -1.2184 -0.5574 0.6289
C -2.5467 -0.8651 0.7949
N -3.1457 0.1360 1.4924
N -2.2534 1.0460 1.7700
N -1.0920 0.6330 1.2546
H 1.6885 1.8790 -1.7857
H 2.5355 2.2468 -0.2665
H 3.0397 0.8524 -1.2459
H 0.1390 -0.0084 -1.7300
H 1.5658 -1.0029 -1.3475
H -0.5134 -2.0845 -0.6315
H -3.0919 -1.7301 0.4638
H -0.2581 1.1931 1.3192

Rotational constants (GHz): 1.119, 0.755, 0.515